Electron affinities of radicals (calculated, gas phase, 298.15 K, ±0.5 kcal/mol)

| radical | anion | electron affinity (kcal/mol) |
| --- | --- | --- |
| NCN[CH]C(=O)O | NCN[CH-]C(=O)O | 24.7 |
| O=C(O)[CH]NC1CC1 | O=C(O)[CH-]NC1CC1 | 26.4 |
| O=C(O)[CH]NC1CCC1 | O=C(O)[CH-]NC1CCC1 | 26.5 |
| Nc1ccc(N[CH]C(=O)O)cc1 | Nc1ccc(N[CH-]C(=O)O)cc1 | 29.3 |
| O=C(O)[CH]NC1CO1 | O=C(O)[CH-]NC1CO1 | 31.2 |
| O=C(O)[CH]NCF | O=C(O)[CH-]NCF | 31.5 |
| Cc1ccc(N[CH]C(=O)O)cc1 | Cc1ccc(N[CH-]C(=O)O)cc1 | 31.9 |
| NN[CH]C(=O)O | NN[CH-]C(=O)O | 32.7 |
| [NH]c1ccc(NCC(=O)O)cc1 | [NH-]c1ccc(NCC(=O)O)cc1 | 39.1 |
| O=C(O)[CH]NCCO | O=C(O)[CH-]NCCO | 40.2 |
| O=C(O)[CH]NCC(=O)O | O=C(O)[CH-]NCC(=O)O | 42.8 |
| O=C(O)[CH]NC(F)(F)F | O=C(O)[CH-]NC(F)(F)F | 42.9 |
| Nc1ccc([N]CC(=O)O)cc1 | Nc1ccc([N-]CC(=O)O)cc1 | 48.9 |
| Cc1ccc([N]CC(=O)O)cc1 | Cc1ccc([N-]CC(=O)O)cc1 | 55.3 |
| O=C(O)C[N]C(F)(F)F | O=C(O)C[N-]C(F)(F)F | 82.6 |
| [O]C(=O)CNCCl | O=C([O-])CNCCl | 92.2 |
| [O]C(=O)CNC(F)(F)F | O=C([O-])CNC(F)(F)F | 96.4 |